**Tautomeric equilibria (calculated, isolated molecules, 298.15 K, ±1.2 to 3 kJ/mol)**

tautomer A: tautomer B; ΔH (A to B) (kJ/mol); ΔG (A to B) (kJ/mol)
- c1nc2c[nH]nnc-2n1: c1nc2nnncc2[nH]1; -16.5; -17.2
- c1nc2cnn[nH]c-2n1: c1nc2nnncc2[nH]1; -6.8; -7.5
- c1nc2cnnnc2[nH]1: c1nc2nnncc2[nH]1; 14.6; 14.5
- c1nc2cn[nH]nc-2n1: c1nc2nnncc2[nH]1; 3.0; 1.8
- O=C(C=[N+]([O-])O)Nc1cccc(F)c1: O=C(C[N+](=O)[O-])Nc1cccc(F)c1; -26.2; -27.8
- O=[N+]([O-])C=C(O)Nc1cccc(F)c1: O=C(C[N+](=O)[O-])Nc1cccc(F)c1; -38.2; -41.6
- [O-][N+](O)=C=C(O)Nc1cccc(F)c1: O=C(C[N+](=O)[O-])Nc1cccc(F)c1; -226.7; -226.0
- [O-][N+](O)=CC(O)=Nc1cccc(F)c1: O=C(C[N+](=O)[O-])Nc1cccc(F)c1; -74.4; -78.1
- O=C(O)N1CCOC(=[N+]([O-])O)C1: O=C(O)N1CCOC([N+](=O)[O-])C1; -64.9; -61.8
- COC(O)=CCCCC(C)C: COC(=O)CCCCC(C)C; -108.0; -107.0
- O=c1cc[nH]o1: Oc1ccno1; -2.2; -2.8
- O=C1CC=NO1: Oc1ccno1; 18.1; 18.5
- c1ncc2nncc-2[nH]1: c1ncc2n[nH]cc2n1; -66.7; -66.1
- c1nc2cnnc-2c[nH]1: c1ncc2n[nH]cc2n1; -67.3; -66.8
- c1ncc2[nH]ncc2n1: c1ncc2n[nH]cc2n1; 13.5; 14.3
- C=C(O)Oc1cc(-c2ccccc2)c(C#N)o1: CC(=O)Oc1cc(-c2ccccc2)c(C#N)o1; -110.8; -112.1
- O=CN(CC=C(O)O)CCCO: O=CN(CCCO)CCC(=O)O; -78.0; -78.5
- C=C(O)C=CCC#N: CC(=O)CC=CC#N; -41.2; -44.6
- CC(=O)C=CCC#N: CC(=O)CC=CC#N; -2.1; -2.6
- CC(O)=CC=CC#N: CC(=O)CC=CC#N; -18.4; -20.8
- C=C(O)CC=CC#N: CC(=O)CC=CC#N; -48.7; -51.6
- C=C1N=CNC(Cl)C1=O: Cc1ncnc(Cl)c1O; -87.5; -87.6
- CC1=NC=NC(Cl)C1=O: Cc1ncnc(Cl)c1O; -112.2; -109.8
- C=C1NC=NC(Cl)=C1O: Cc1ncnc(Cl)c1O; -79.8; -81.9
- NCC1NC(O)=C1OC(F)(F)F: NCC1NC(=O)C1OC(F)(F)F; -127.1; -126.3
- NCC1N=C(O)C1OC(F)(F)F: NCC1NC(=O)C1OC(F)(F)F; -63.4; -63.3